**Calculated enthalpies of homolysis (isolated molecules, 298.15 K, ±2 kJ/mol)**

**C=CC(C#N)(Sc1ccns1)c1nnns1**

{"bond": "C-H", "radicals_formed": "C=CC(C#N)(Sc1[c]cns1)c1nnns1 + [H]", "enthalpy_of_homolysis_kj_per_mol": 493.7}
{"bond": "C-H", "radicals_formed": "C=[C]C(C#N)(Sc1ccns1)c1nnns1 + [H]", "enthalpy_of_homolysis_kj_per_mol": 473.1}
{"bond": "C-H", "radicals_formed": "[CH]=CC(C#N)(Sc1ccns1)c1nnns1 + [H]", "enthalpy_of_homolysis_kj_per_mol": 471.7}
{"bond": "C-H", "radicals_formed": "C=CC(C#N)(Sc1c[c]ns1)c1nnns1 + [H]", "enthalpy_of_homolysis_kj_per_mol": 465.1}
{"bond": "C-S", "radicals_formed": "C=CC([S])(C#N)c1nnns1 + [c]1ccns1", "enthalpy_of_homolysis_kj_per_mol": 395.7}
{"bond": "C-C", "radicals_formed": "C=C[C](Sc1ccns1)c1nnns1 + [C]#N", "enthalpy_of_homolysis_kj_per_mol": 384.3}
{"bond": "C-C", "radicals_formed": "C=C[C](C#N)Sc1ccns1 + [c]1nnns1", "enthalpy_of_homolysis_kj_per_mol": 341.3}
{"bond": "C-C", "radicals_formed": "[CH]=C + N#C[C](Sc1ccns1)c1nnns1", "enthalpy_of_homolysis_kj_per_mol": 334.8}
{"bond": "C-S", "radicals_formed": "C=C[C](C#N)c1nnns1 + [S]c1ccns1", "enthalpy_of_homolysis_kj_per_mol": 155.8}

**C1=C(c2ccccc2)C1**

{"bond": "C-C", "radicals_formed": "[C]1=CC1 + [c]1ccccc1", "enthalpy_of_homolysis_kj_per_mol": 493.0}
{"bond": "C-H", "radicals_formed": "[c]1ccccc1C1=CC1 + [H]", "enthalpy_of_homolysis_kj_per_mol": 474.9}
{"bond": "C-H", "radicals_formed": "[c]1ccc(C2=CC2)cc1 + [H]", "enthalpy_of_homolysis_kj_per_mol": 472.2}
{"bond": "C-H", "radicals_formed": "[c]1cccc(C2=CC2)c1 + [H]", "enthalpy_of_homolysis_kj_per_mol": 471.4}
{"bond": "C-H", "radicals_formed": "[C]1=C(c2ccccc2)C1 + [H]", "enthalpy_of_homolysis_kj_per_mol": 457.7}
{"bond": "C-H", "radicals_formed": "[CH]1C=C1c1ccccc1 + [H]", "enthalpy_of_homolysis_kj_per_mol": 413.3}

**C=COC(C=CC(C)=O)c1cccs1**

{"bond": "C-H", "radicals_formed": "C=COC(C=CC(C)=O)c1cc[c]s1 + [H]", "enthalpy_of_homolysis_kj_per_mol": 492.4}
{"bond": "C-H", "radicals_formed": "C=COC(C=CC(C)=O)c1[c]ccs1 + [H]", "enthalpy_of_homolysis_kj_per_mol": 483.5}
{"bond": "C-H", "radicals_formed": "C=COC(C=CC(C)=O)c1c[c]cs1 + [H]", "enthalpy_of_homolysis_kj_per_mol": 483.3}
{"bond": "C-H", "radicals_formed": "[CH]=COC(C=CC(C)=O)c1cccs1 + [H]", "enthalpy_of_homolysis_kj_per_mol": 470.7}
{"bond": "C-H", "radicals_formed": "C=[C]OC(C=CC(C)=O)c1cccs1 + [H]", "enthalpy_of_homolysis_kj_per_mol": 460.1}
{"bond": "C-H", "radicals_formed": "C=COC([C]=CC(C)=O)c1cccs1 + [H]", "enthalpy_of_homolysis_kj_per_mol": 458.0}
{"bond": "C-H", "radicals_formed": "C=COC(C=[C]C(C)=O)c1cccs1 + [H]", "enthalpy_of_homolysis_kj_per_mol": 457.7}
{"bond": "C-O", "radicals_formed": "[CH]=C + CC(=O)C=CC([O])c1cccs1", "enthalpy_of_homolysis_kj_per_mol": 427.6}
{"bond": "C-C", "radicals_formed": "[CH]=CC(OC=C)c1cccs1 + C[C]=O", "enthalpy_of_homolysis_kj_per_mol": 405.0}
{"bond": "C-H", "radicals_formed": "[CH2]C(=O)C=CC(OC=C)c1cccs1 + [H]", "enthalpy_of_homolysis_kj_per_mol": 401.2}
{"bond": "C-C", "radicals_formed": "C=CO[CH]C=CC(C)=O + [c]1cccs1", "enthalpy_of_homolysis_kj_per_mol": 360.9}
{"bond": "C-C", "radicals_formed": "C=CO[CH]c1cccs1 + [CH]=CC(C)=O", "enthalpy_of_homolysis_kj_per_mol": 359.0}
{"bond": "C-C", "radicals_formed": "C=COC(C=C[C]=O)c1cccs1 + [CH3]", "enthalpy_of_homolysis_kj_per_mol": 353.6}
{"bond": "C-H", "radicals_formed": "C=CO[C](C=CC(C)=O)c1cccs1 + [H]", "enthalpy_of_homolysis_kj_per_mol": 300.8}
{"bond": "C-O", "radicals_formed": "C=C[O] + CC(=O)C=C[CH]c1cccs1", "enthalpy_of_homolysis_kj_per_mol": 174.9}

**CCCOC(=O)NCCN**

{"bond": "N-H", "radicals_formed": "CCCOC(=O)[N]CCN + [H]", "enthalpy_of_homolysis_kj_per_mol": 451.3}
{"bond": "C-H", "radicals_formed": "[CH2]CCOC(=O)NCCN + [H]", "enthalpy_of_homolysis_kj_per_mol": 425.1}
{"bond": "C-N", "radicals_formed": "CCCO[C]=O + [NH]CCN", "enthalpy_of_homolysis_kj_per_mol": 424.7}
{"bond": "N-H", "radicals_formed": "CCCOC(=O)NCC[NH] + [H]", "enthalpy_of_homolysis_kj_per_mol": 417.7}
{"bond": "C-H", "radicals_formed": "C[CH]COC(=O)NCCN + [H]", "enthalpy_of_homolysis_kj_per_mol": 416.6}
{"bond": "C-O", "radicals_formed": "CCC[O] + NCCN[C]=O", "enthalpy_of_homolysis_kj_per_mol": 413.2}
{"bond": "C-H", "radicals_formed": "CC[CH]OC(=O)NCCN + [H]", "enthalpy_of_homolysis_kj_per_mol": 409.0}
{"bond": "C-N", "radicals_formed": "CCCOC([NH])=O + [CH2]CN", "enthalpy_of_homolysis_kj_per_mol": 409.0}
{"bond": "C-H", "radicals_formed": "CCCOC(=O)N[CH]CN + [H]", "enthalpy_of_homolysis_kj_per_mol": 387.2}
{"bond": "C-H", "radicals_formed": "CCCOC(=O)NC[CH]N + [H]", "enthalpy_of_homolysis_kj_per_mol": 382.6}
{"bond": "C-C", "radicals_formed": "[CH3] + [CH2]COC(=O)NCCN", "enthalpy_of_homolysis_kj_per_mol": 379.4}
{"bond": "C-O", "radicals_formed": "[CH2]CC + NCCNC([O])=O", "enthalpy_of_homolysis_kj_per_mol": 371.9}
{"bond": "C-C", "radicals_formed": "[CH2]C + [CH2]OC(=O)NCCN", "enthalpy_of_homolysis_kj_per_mol": 370.7}
{"bond": "C-N", "radicals_formed": "[CH2]CNC(=O)OCCC + [NH2]", "enthalpy_of_homolysis_kj_per_mol": 366.9}
{"bond": "C-C", "radicals_formed": "[CH2]NC(=O)OCCC + [CH2]N", "enthalpy_of_homolysis_kj_per_mol": 325.5}